A distorted molecule, computed forces (eV/Å, ±0.009) and positions (Å). Atoms in the order of the SMILES, hydrogens last

# C/C=C/CC

Energy above the relaxed shape: 0.322 eV

atom Fx Fy Fz x y z
C1 2.158 2.889 0.492 -0.650 0.000 2.478
C2 -3.596 -1.691 -1.026 0.128 0.393 1.231
C3 0.771 0.211 -0.012 -0.404 0.187 0.004
C4 -1.735 0.021 -0.051 0.311 0.512 -1.288
C5 -1.388 -1.474 0.705 0.564 -0.689 -2.164
H6 0.034 -1.194 -0.500 -0.764 0.942 3.107
H7 0.271 -0.521 0.588 -0.060 -0.689 3.040
H8 -1.585 -0.692 -0.610 -1.596 -0.392 2.305
H9 1.937 0.850 0.350 1.073 0.793 1.308
H10 0.069 0.021 0.326 -1.393 -0.250 -0.131
H11 1.668 0.933 0.407 1.217 0.968 -1.055
H12 0.174 -0.220 0.154 -0.289 1.251 -1.847
H13 1.000 0.439 0.040 -0.420 -1.201 -2.373
H14 -0.098 0.250 -0.330 1.176 -1.424 -1.616
H15 0.319 0.177 -0.533 1.025 -0.444 -3.096